Calculated positions (Å) and forces (eV/Å, ±0.009), distorted molecules. Atoms in the order of the SMILES, hydrogens last

# O=C[C@@H](/C=C\[C@H]1CO1)c1cccs1

Energy above the relaxed shape: 1.920 eV

Positions:
O1 -0.879 -3.468 -0.793
C2 -0.025 -2.569 -0.833
C3 -0.151 -1.150 -0.538
C4 -1.675 -0.750 -0.371
C5 -2.138 0.362 -0.661
C6 -1.709 1.577 -1.248
C7 -0.707 2.517 -0.693
O8 -0.255 1.590 -1.709
C9 0.804 -0.722 0.443
C10 1.814 0.167 0.353
C11 2.497 0.260 1.629
C12 1.961 -0.352 2.635
S13 0.625 -1.287 2.121
H14 1.003 -2.977 -0.980
H15 0.175 -0.639 -1.493
H16 -2.203 -1.608 0.223
H17 -3.321 0.525 -0.483
H18 -2.351 2.011 -2.087
H19 -0.390 2.192 0.319
H20 -0.766 3.530 -0.924
H21 2.139 0.549 -0.590
H22 3.325 0.876 1.672
H23 2.223 -0.378 3.620

Forces:
O1 0.602 2.153 -0.157
C2 -0.040 -4.428 0.439
C3 -2.441 1.608 -3.208
C4 4.140 -7.752 3.462
C5 -7.402 5.028 -0.177
C6 2.108 1.990 -3.381
C7 -0.133 -3.362 1.206
O8 -1.327 1.008 0.703
C9 -0.207 0.069 2.676
C10 0.572 -1.163 1.151
C11 0.593 2.118 -3.691
C12 -2.208 -1.939 -0.007
S13 -0.507 -0.048 -0.821
H14 -0.082 0.810 -0.195
H15 -0.214 -0.450 0.761
H16 0.475 1.950 -1.493
H17 2.474 -0.638 -0.092
H18 0.738 -0.767 1.380
H19 0.107 0.720 -0.629
H20 0.119 1.487 -0.456
H21 0.163 0.503 -0.221
H22 1.646 1.107 0.456
H23 0.825 -0.004 2.296

# S[C@@H]1C[C@H]1CCl

Energy above the relaxed shape: 3.369 eV

Positions:
S1 -2.463 0.866 0.592
C2 -0.901 -0.188 0.188
C3 -0.224 -0.619 1.139
C4 0.333 0.385 0.146
C5 1.292 -0.144 -0.782
Cl6 1.283 0.890 -2.346
H7 -2.153 1.647 -0.619
H8 -1.263 -0.886 -0.806
H9 -0.259 -0.287 2.262
H10 0.136 -1.606 1.009
H11 0.600 1.350 0.481
H12 1.217 -1.133 -1.104
H13 2.499 0.070 -0.407

Forces:
S1 2.047 0.772 -2.705
C2 -14.530 2.533 -11.755
C3 7.420 -3.932 11.597
C4 3.616 0.849 0.489
C5 5.354 2.651 -0.592
Cl6 -0.192 -0.566 0.561
H7 -0.893 -1.093 2.102
H8 1.205 1.734 2.952
H9 -0.295 -0.586 -2.420
H10 0.632 -0.913 0.458
H11 -0.439 0.872 0.517
H12 -0.382 -1.473 -0.321
H13 -3.544 -0.847 -0.885